Conformers, computed (isolated molecules, atoms numbered as in the SMILES, hydrogens last, machine-learned potential, ±0.1 kcal/mol)

CN(C#N)c1nc(O)c(F)n1/C=C\c1cccnn1:

conformer	shape	ΔE (kcal/mol)
1	C1-N2-C5-N6 -23°; N6-C7-O8-H23 1°; C9-N11-C12-C13 137°; C12-C13-C14-C15 153°	0.00
2	C1-N2-C5-N6 13°; N6-C7-O8-H23 5°; C9-N11-C12-C13 -111°; C12-C13-C14-C15 33°	0.60
3	C1-N2-C5-N6 -109°; N6-C7-O8-H23 0°; C9-N11-C12-C13 -130°; C12-C13-C14-C15 36°	1.79
4	C1-N2-C5-N6 10°; N6-C7-O8-H23 7°; C9-N11-C12-C13 47°; C12-C13-C14-C15 -159°	2.00
5	C1-N2-C5-N6 -21°; N6-C7-O8-H23 175°; C9-N11-C12-C13 136°; C12-C13-C14-C15 148°	2.04

CN(C#N)c1nc(O)nc(F)n1:

conformer	shape	ΔE (kcal/mol)
1	C1-N2-C5-N6 180°; N6-C7-O8-H16 0°	0.00
2	C1-N2-C5-N6 0°; N6-C7-O8-H16 180°	0.31
3	C1-N2-C5-N6 -180°; N6-C7-O8-H16 180°	0.43
4	C1-N2-C5-N6 0°; N6-C7-O8-H16 0°	1.22